Computed enthalpies of isomers (gas phase, 298.15 K)

C11H10ClFO (±0.03 eV):

| isomer | relative enthalpy (eV) |
| --- | --- |
| O=C1[C@@H](Cl)CC[C@H]1c1ccc(F)cc1 | 0.000 |
| C=CO[C@H](/C=C\Cl)c1ccc(F)cc1 | 1.593 |

C12H13F (±0.01 eV):

| isomer | relative enthalpy (eV) |
| --- | --- |
| C=CC/C=C/c1cccc(CF)c1 | 0.000 |
| C=CC/C=C\c1cccc(CF)c1 | 0.049 |

C12H14O (±0.01 eV):

| isomer | relative enthalpy (eV) |
| --- | --- |
| C=CC/C=C/OCc1ccccc1 | 0.000 |
| C=CC/C=C\OCc1ccccc1 | 0.033 |